**Geometry and vibrations of CC(=O)Oc1nc(F)cs1, C5H4FNO2S (computed, gas phase, Å, at the energy minimum)**

Harmonic vibrations (cm^-1): 35, 63, 97, 100, 260, 300, 320, 342, 470, 547, 563, 575, 586, 668, 710, 728, 798, 878, 886, 1012, 1034, 1071, 1168, 1211, 1248, 1384, 1411, 1480, 1486, 1535, 1598, 1852, 3071, 3147, 3188, 3281
Zero-point energy: 55.9 kcal/mol
Entropy at 298.15 K (vibrations below 60 cm^-1 counted as 60): 406.8 J/(mol K)
Rotational constants (GHz): 2.483, 0.724, 0.629

14
CC(=O)Oc1nc(F)cs1
H 1.337 2.394 -1.950
F -1.400 -3.294 1.394
C 0.303 2.088 -2.090
C 0.317 -0.587 0.339
O 0.685 0.250 -0.670
C -0.163 1.324 -0.896
H -0.333 2.954 -2.231
N -0.494 -1.580 0.171
C 0.092 -1.769 2.418
S 0.978 -0.388 1.911
H 0.131 -2.157 3.419
O -1.105 1.554 -0.203
C -0.610 -2.233 1.354
H 0.263 1.444 -2.966